Enthalpies of isomers of C12H7F3N2O2 (computed, gas phase, 298.15 K, ±3 kJ/mol):

isomer: ΔH relative to the lowest isomer listed (kJ/mol)
O=C(c1ccccn1)c1ccc(OC(F)(F)F)cn1: 63.9
C=Cc1ccc2ncc(C(F)(F)F)nc2c1C(=O)O: 24.5
O=C(Oc1nccc(C(F)(F)F)n1)c1ccccc1: 0.0